Bond lengths and angles (calculated, isolated molecules, atoms numbered as in the SMILES, hydrogens last)

C=C(C)/C=C/C=C/C=C\c1ccc(N)cc1:

| bond | length (Å) |
| --- | --- |
| C1=C2 | 1.343 |
| C2-C3 | 1.500 |
| C2-C4 | 1.455 |
| C4=C5 | 1.349 |
| C5-C6 | 1.442 |
| C6=C7 | 1.351 |
| C7-C8 | 1.444 |
| C8=C9 | 1.350 |
| C9-C10 | 1.466 |
| C10:C11 | 1.399 |
| C11:C12 | 1.386 |
| C12:C13 | 1.396 |
| C13-N14 | 1.396 |
| C13:C15 | 1.396 |
| C15:C16 | 1.387 |
| C16:C10 | 1.399 |

| angle | value (degrees) |
| --- | --- |
| C1-C2-C3 | 121.4 |
| C1-C2-C4 | 119.9 |
| C3-C2-C4 | 118.8 |
| C2-C4-C5 | 125.2 |
| C4-C5-C6 | 123.4 |
| C5-C6-C7 | 123.5 |
| C6-C7-C8 | 123.1 |
| C7-C8-C9 | 126.8 |
| C8-C9-C10 | 127.5 |
| C9-C10-C11 | 119.5 |
| C9-C10-C16 | 123.0 |
| C11-C10-C16 | 117.4 |
| C10-C11-C12 | 121.6 |
| C11-C12-C13 | 120.4 |

C=C(C)/C=C/C=C\C=C/c1ccc(N)cc1:

| bond | length (Å) |
| --- | --- |
| C1=C2 | 1.343 |
| C2-C3 | 1.500 |
| C2-C4 | 1.455 |
| C4=C5 | 1.349 |
| C5-C6 | 1.444 |
| C6=C7 | 1.354 |
| C7-C8 | 1.448 |
| C8=C9 | 1.350 |
| C9-C10 | 1.465 |
| C10:C11 | 1.400 |
| C11:C12 | 1.385 |
| C12:C13 | 1.397 |
| C13-N14 | 1.395 |
| C13:C15 | 1.396 |
| C15:C16 | 1.387 |
| C16:C10 | 1.399 |

| angle | value (degrees) |
| --- | --- |
| C1-C2-C3 | 121.4 |
| C1-C2-C4 | 119.8 |
| C3-C2-C4 | 118.8 |
| C2-C4-C5 | 125.1 |
| C4-C5-C6 | 122.6 |
| C5-C6-C7 | 126.2 |
| C6-C7-C8 | 125.4 |
| C7-C8-C9 | 126.3 |
| C8-C9-C10 | 128.0 |
| C9-C10-C11 | 119.2 |
| C9-C10-C16 | 123.4 |
| C11-C10-C16 | 117.4 |
| C10-C11-C12 | 121.7 |
| C11-C12-C13 | 120.4 |

C=CC[C@@H](/C=C/C(C)(C)C)OC=C:

| bond | length (Å) |
| --- | --- |
| C1=C2 | 1.332 |
| C2-C3 | 1.496 |
| C3-C4 | 1.525 |
| C4-C5 | 1.501 |
| C5=C6 | 1.332 |
| C6-C7 | 1.506 |
| C7-C8 | 1.532 |
| C7-C9 | 1.523 |
| C7-C10 | 1.532 |
| C4-O11 | 1.424 |
| O11-C12 | 1.359 |
| C12=C13 | 1.330 |

| angle | value (degrees) |
| --- | --- |
| C1-C2-C3 | 124.0 |
| C2-C3-C4 | 112.6 |
| C3-C4-C5 | 111.5 |
| C3-C4-O11 | 106.5 |
| C5-C4-O11 | 112.4 |
| C4-C5-C6 | 124.3 |
| C5-C6-C7 | 126.9 |
| C6-C7-C8 | 108.2 |
| C6-C7-C9 | 112.7 |
| C6-C7-C10 | 108.1 |
| C8-C7-C9 | 109.4 |
| C8-C7-C10 | 108.9 |
| C9-C7-C10 | 109.5 |
| C4-O11-C12 | 115.0 |

COC(=O)[C@@H]1C(=O)OC[C@@H]1CC(C)=O:

| bond | length (Å) |
| --- | --- |
| C1-O2 | 1.435 |
| O2-C3 | 1.331 |
| C3=O4 | 1.206 |
| C3-C5 | 1.506 |
| C5-C6 | 1.525 |
| C6=O7 | 1.192 |
| C6-O8 | 1.355 |
| O8-C9 | 1.436 |
| C9-C10 | 1.528 |
| C10-C11 | 1.522 |
| C11-C12 | 1.516 |
| C12-C13 | 1.501 |
| C12=O14 | 1.213 |
| C10-C5 | 1.538 |

| angle | value (degrees) |
| --- | --- |
| C1-O2-C3 | 114.3 |
| O2-C3-O4 | 124.4 |
| O2-C3-C5 | 111.5 |
| O4-C3-C5 | 124.1 |
| C3-C5-C6 | 111.5 |
| C3-C5-C10 | 116.4 |
| C6-C5-C10 | 102.9 |
| C5-C6-O7 | 128.0 |
| C5-C6-O8 | 108.9 |
| O7-C6-O8 | 123.1 |
| C6-O8-C9 | 110.0 |
| O8-C9-C10 | 106.0 |
| C9-C10-C11 | 111.6 |
| C9-C10-C5 | 99.6 |

O=C(O)[C@@H]1CCC[C@@H]1S:

| bond | length (Å) |
| --- | --- |
| O1=C2 | 1.205 |
| C2-O3 | 1.348 |
| C2-C4 | 1.501 |
| C4-C5 | 1.538 |
| C5-C6 | 1.546 |
| C6-C7 | 1.541 |
| C7-C8 | 1.529 |
| C8-S9 | 1.821 |
| C8-C4 | 1.529 |

| angle | value (degrees) |
| --- | --- |
| O1-C2-O3 | 122.3 |
| O1-C2-C4 | 125.8 |
| O3-C2-C4 | 111.9 |
| C2-C4-C5 | 115.8 |
| C2-C4-C8 | 115.4 |
| C5-C4-C8 | 104.9 |
| C4-C5-C6 | 104.7 |
| C5-C6-C7 | 106.0 |
| C6-C7-C8 | 104.8 |
| C7-C8-S9 | 107.6 |
| C7-C8-C4 | 101.1 |
| S9-C8-C4 | 113.5 |

N#C[C@@H]1CCC[C@@H]2CO[C@@H](C(=O)N[C@H]3CCNCS3)[C@H]21:

| bond | length (Å) |
| --- | --- |
| N1#C2 | 1.157 |
| C2-C3 | 1.465 |
| C3-C4 | 1.540 |
| C4-C5 | 1.527 |
| C5-C6 | 1.529 |
| C6-C7 | 1.516 |
| C7-C8 | 1.517 |
| C8-O9 | 1.444 |
| O9-C10 | 1.430 |
| C10-C11 | 1.527 |
| C11=O12 | 1.219 |
| C11-N13 | 1.354 |
| N13-C14 | 1.434 |
| C14-C15 | 1.519 |
| C15-C16 | 1.530 |
| C16-N17 | 1.457 |
| N17-C18 | 1.435 |
| C18-S19 | 1.835 |
| C10-C20 | 1.527 |
| C20-C3 | 1.524 |
| C20-C7 | 1.524 |
| S19-C14 | 1.829 |

| angle | value (degrees) |
| --- | --- |
| N1-C2-C3 | 176.8 |
| C2-C3-C4 | 110.1 |
| C2-C3-C20 | 110.8 |
| C4-C3-C20 | 108.3 |
| C3-C4-C5 | 111.9 |
| C4-C5-C6 | 112.1 |
| C5-C6-C7 | 108.7 |
| C6-C7-C8 | 118.6 |
| C6-C7-C20 | 111.5 |
| C8-C7-C20 | 100.3 |
| C7-C8-O9 | 105.7 |
| C8-O9-C10 | 109.7 |
| O9-C10-C11 | 111.4 |
| O9-C10-C20 | 103.6 |